Bond dissociation enthalpies (computed, gas phase, 298.15 K, machine-learned potential, ±0.02 eV)

CSc1nc(C(=O)O)cs1:

bond	radicals formed	bond dissociation enthalpy (eV)
C-H	CSc1nc(C(=O)O)[c]s1 + hydrogen atom ([H])	5.237
O-H	CSc1nc(C([O])=O)cs1 + hydrogen atom ([H])	4.800
C-O	CSc1nc([C]=O)cs1 + hydroxyl radical ([OH])	4.784
C-C	CSc1n[c]cs1 + O=[C]O	4.673
C-H	[CH2]Sc1nc(C(=O)O)cs1 + hydrogen atom ([H])	4.166
C-S	C[S] + O=C(O)c1cs[c]n1	3.839
C-S	methyl radical ([CH3]) + O=C(O)c1csc([S])n1	2.997

C=Cn1ccc(C(c2ccoc2)C(C)C)n1:

bond	radicals formed	bond dissociation enthalpy (eV)
C-H	C=Cn1c[c]c(C(c2ccoc2)C(C)C)n1 + hydrogen atom ([H])	5.222
C-H	C=Cn1ccc(C(c2[c]occ2)C(C)C)n1 + hydrogen atom ([H])	5.196
C-H	C=Cn1ccc(C(c2[c]coc2)C(C)C)n1 + hydrogen atom ([H])	5.185
C-H	C=Cn1[c]cc(C(c2ccoc2)C(C)C)n1 + hydrogen atom ([H])	5.181
C-H	C=Cn1ccc(C(c2c[c]oc2)C(C)C)n1 + hydrogen atom ([H])	5.177
C-H	[CH]=Cn1ccc(C(c2ccoc2)C(C)C)n1 + hydrogen atom ([H])	4.971
C-H	C=[C]n1ccc(C(c2ccoc2)C(C)C)n1 + hydrogen atom ([H])	4.836
C-N	vinyl radical ([CH]=C) + CC(C)C(C1=N[N]C=C1)c1ccoc1	4.586
C-H	[CH2]C(C)C(c1ccoc1)c1ccn(C=C)n1 + hydrogen atom ([H])	4.433
C-C	C=Cn1ccc([CH]C(C)C)n1 + [c]1ccoc1	4.272
C-H	C=Cn1ccc(C([C](C)C)c2ccoc2)n1 + hydrogen atom ([H])	4.261
C-C	C=Cn1cc[c]n1 + CC(C)[CH]c1ccoc1	4.249
C-C	C=Cn1ccc(C([CH]C)c2ccoc2)n1 + methyl radical ([CH3])	3.861
C-H	C=Cn1ccc([C](c2ccoc2)C(C)C)n1 + hydrogen atom ([H])	3.637
C-C	C=Cn1ccc([CH]c2ccoc2)n1 + isopropyl radical (C[CH]C)	2.973

COCC(CN)CO:

bond	radicals formed	bond dissociation enthalpy (eV)
O-H	COCC(CN)C[O] + hydrogen atom ([H])	4.620
N-H	COCC(C[NH])CO + hydrogen atom ([H])	4.335
C-H	COC[C](CN)CO + hydrogen atom ([H])	4.302
C-O	[CH2]C(CN)COC + hydroxyl radical ([OH])	4.178
C-H	[CH2]OCC(CN)CO + hydrogen atom ([H])	4.178
C-H	CO[CH]C(CN)CO + hydrogen atom ([H])	4.120
C-H	COCC([CH]O)CN + hydrogen atom ([H])	4.060
C-H	COCC([CH]N)CO + hydrogen atom ([H])	4.011
C-C	COC[CH]CN + [CH2]O	3.866
C-C	[CH2]OC + NC[CH]CO	3.770
C-N	[CH2]C(CO)COC + amino radical ([NH2])	3.738
C-O	methoxy radical (C[O]) + [CH2]C(CN)CO	3.703
C-C	COC[CH]CO + [CH2]N	3.623
C-O	methyl radical ([CH3]) + NCC(C[O])CO	3.585